Conformers (computed, gas phase, atoms numbered as in the SMILES, hydrogens last, ±0.1 kcal/mol)

NN[C@@H]1C[C@H]2CC[C@@H]2S[C@@H]1[N+](=O)[O-]:

conformer,shape,energy above the lowest (kcal/mol)
1,H14-N1-N2-C3 -97°; N1-N2-C3-C4 -152°; S9-C10-N11-O12 153°; N2 on C3 axial; C6 on C5 equatorial; C7 on C8 equatorial; N11 on C10 equatorial,0.00
2,H14-N1-N2-C3 92°; N1-N2-C3-C4 -160°; S9-C10-N11-O12 104°,0.47
3,H14-N1-N2-C3 90°; N1-N2-C3-C4 -66°; S9-C10-N11-O12 -118°,1.12
4,H14-N1-N2-C3 72°; N1-N2-C3-C4 -178°; S9-C10-N11-O12 150°,1.33
5,H14-N1-N2-C3 152°; N1-N2-C3-C4 -80°; S9-C10-N11-O12 -35°; N2 on C3 axial; C6 on C5 equatorial; C7 on C8 equatorial; N11 on C10 equatorial,1.55

NN[C@@H]1C[C@@H]2CCCC[C@@H]21:

conformer,shape,energy above the lowest (kcal/mol)
1,H11-N1-N2-C3 -158°; N1-N2-C3-C4 -180°,0.00
2,H11-N1-N2-C3 158°; N1-N2-C3-C4 -74°,0.74
3,H11-N1-N2-C3 -29°; N1-N2-C3-C4 170°,1.02
4,H11-N1-N2-C3 30°; N1-N2-C3-C4 -62°,1.74
5,H11-N1-N2-C3 156°; N1-N2-C3-C4 175°,1.87